Enthalpies of isomers of C10H12ClNO, computed (isolated molecules, 298.15 K, machine-learned potential, ±1 kJ/mol)

isomer	enthalpy above the lowest of these (kJ/mol)
O/N=C(\CCCl)Cc1ccccc1	0.0
O/N=C(/CCCl)Cc1ccccc1	3.5